Reaction thermochemistry (calculated, gas phase, 298.15 K, from a machine-learned potential, ±2 kJ/mol)

reaction: type; reaction enthalpy (kJ/mol)
CC#CCPS + [H][H] ⇌ CC=CCPS: hydrogenation of the C#C bond to C=C; -158
CC#CCPS + C ⇌ C#CCPS + CC: exchange of groups with methane; 29
CC#CCPS + ClCl ⇌ CC#CC(Cl)PS + Cl: chlorination of a saturated carbon; -105
CC#CCPS + ClCl ⇌ SPCC#CCCl + Cl: chlorination of a saturated carbon; -103